Reaction enthalpies from bond strengths, computed (isolated molecules, 298.15 K, bond dissociation enthalpies in kJ/mol, from a machine-learned potential, ±3 kJ/mol):

CC(=O)NCSCCc1ccccc1 + N -> NCSCCc1ccccc1 + CC(N)=O
Broken: C-N in CC(=O)NCSCCc1ccccc1 376, N-H in N 449
Formed: C-N in NCSCCc1ccccc1 331, N-H in CC(N)=O 467
ΔH = 825 - 798 = 27 kJ/mol

NCc1cccc(Oc2csnn2)c1 + ClCl -> NCc1cccc(Oc2csnn2)c1Cl + Cl
Broken: C-H in NCc1cccc(Oc2csnn2)c1 473, Cl-Cl in ClCl 242
Formed: C-Cl in NCc1cccc(Oc2csnn2)c1Cl 405, H-Cl in Cl 431
ΔH = 715 - 836 = -121 kJ/mol